Vibrations (calculated, gas phase, harmonic):

N#Cc1ccc(CC#Cc2ccc(F)cc2)cc1, C16H10FN

Harmonic vibrations (cm^-1): 3, 14, 24, 67, 88, 102, 138, 219, 233, 250, 276, 329, 399, 408, 410, 419, 430, 446, 514, 526, 542, 550, 554, 648, 652, 681, 712, 719, 725, 826, 830, 830, 839, 854, 858, 947, 962, 979, 984, 995, 1002, 1035, 1041, 1110, 1130, 1176, 1195, 1209, 1224, 1243, 1265, 1278, 1302, 1309, 1321, 1330, 1364, 1436, 1444, 1470, 1547, 1551, 1614, 1630, 1656, 1661, 2281, 2303, 3035, 3070, 3178, 3196, 3203, 3204, 3210, 3211, 3221, 3221
Zero-point energy: 549.5 kJ/mol
Entropy at 298.15 K (vibrations below 60 cm^-1 counted as 60): 523.0 J/(mol K)
Rotational constants (GHz): 1.161, 0.128, 0.119

NC#CCCCO, C5H9NO

Harmonic vibrations (cm^-1): 62, 76, 92, 178, 220, 304, 362, 387, 433, 460, 516, 658, 717, 855, 872, 937, 1032, 1102, 1116, 1204, 1212, 1234, 1248, 1294, 1376, 1384, 1395, 1448, 1479, 1483, 1519, 1650, 2331, 2988, 3035, 3041, 3076, 3094, 3096, 3554, 3647, 3781
Zero-point energy: 358.6 kJ/mol
Entropy at 298.15 K (vibrations below 60 cm^-1 counted as 60): 382.7 J/(mol K)
Rotational constants (GHz): 4.325, 1.534, 1.190

NC#CCCN, C4H8N2

Harmonic vibrations (cm^-1): 68, 82, 134, 231, 283, 323, 381, 410, 524, 675, 725, 853, 874, 933, 1026, 1120, 1174, 1214, 1245, 1263, 1362, 1392, 1402, 1476, 1500, 1651, 1668, 2334, 3030, 3049, 3072, 3100, 3489, 3548, 3573, 3640
Zero-point energy: 316.0 kJ/mol
Entropy at 298.15 K (vibrations below 60 cm^-1 counted as 60): 360.0 J/(mol K)
Rotational constants (GHz): 8.123, 1.673, 1.467

NC(=O)C#CCC(=O)O, C5H5NO3

Harmonic vibrations (cm^-1): 25, 41, 51, 136, 159, 165, 334, 335, 370, 517, 521, 572, 580, 645, 649, 753, 757, 877, 956, 1098, 1103, 1159, 1235, 1310, 1368, 1416, 1451, 1621, 1756, 1833, 2320, 3062, 3102, 3606, 3751, 3777
Zero-point energy: 259.7 kJ/mol
Entropy at 298.15 K (vibrations below 60 cm^-1 counted as 60): 413.6 J/(mol K)
Rotational constants (GHz): 5.087, 0.635, 0.567